## Computed electron affinities of radicals (gas phase, 298.15 K, ±0.5 kcal/mol)

radical: anion; electron affinity (kcal/mol)
O=C[CH]CCCCCl: O=C[CH-]CCCCCl; 44.6
O=C[CH]CCCCC=O: O=C[CH-]CCCCC=O; 48.1